**Calculated deprotonation enthalpies of CN(C)c1ccc[nH]1 (isolated molecules, 298.15 K, from a machine-learned potential, ±1.9 kJ/mol)**

ion formed,atom,deprotonation enthalpy (kJ/mol)
CN(C)c1ccc[n-]1,N,1489